# Calculated reaction energies (gas phase, 298.15 K, ±4 kJ/mol)

reaction	type	reaction enthalpy (kJ/mol)
NCn1nnnc1Cl + chlorine (ClCl) ⇌ NC(Cl)n1nnnc1Cl + hydrogen chloride (Cl)	chlorination of a saturated carbon	-115
CC(=O)NC(C)(C)Cc1ccccc1 + chlorine (ClCl) ⇌ CC(C)(Cc1ccccc1)NC(=O)CCl + hydrogen chloride (Cl)	chlorination of a saturated carbon	-115
CC(=O)C(NC(=O)c1ccccc1)N(C)C + nitric acid (O[N+](=O)[O-]) ⇌ CC(=O)C(NC(=O)c1cccc([N+](=O)[O-])c1)N(C)C + water (O)	nitration of the aromatic ring with nitric acid	-125